Conformers (computed, gas phase, atoms numbered as in the SMILES, hydrogens last, ±0.4 kJ/mol):

**Cc1ccc(CC(=O)SCO)cc1**

conformer: shape | energy above the lowest (kJ/mol)
1: C4-C5-C6-C7 109°; C5-C6-C7-O8 87°; C6-C7-S9-C10 174°; C7-S9-C10-O11 67°; S9-C10-O11-H23 -70°; hydrogen bond O11-H···O8 2.12 Å | 0.0
2: C4-C5-C6-C7 -113°; C5-C6-C7-O8 -86°; C6-C7-S9-C10 -174°; C7-S9-C10-O11 -66°; S9-C10-O11-H23 70°; hydrogen bond O11-H···O8 2.12 Å | 0.1
3: C4-C5-C6-C7 -101°; C5-C6-C7-O8 -78°; C6-C7-S9-C10 -174°; C7-S9-C10-O11 -66°; S9-C10-O11-H23 69°; hydrogen bond O11-H···O8 2.11 Å | 0.2
4: C4-C5-C6-C7 78°; C5-C6-C7-O8 -75°; C6-C7-S9-C10 -178°; C7-S9-C10-O11 66°; S9-C10-O11-H23 -70°; hydrogen bond O11-H···O8 2.14 Å | 0.6

**Cc1ccc(CC(=O)SCc2cccs2)cc1**

1: C4-C5-C6-C7 68°; C5-C6-C7-O8 -86°; C6-C7-S9-C10 -172°; C7-S9-C10-C11 86°; S9-C10-C11-C12 101° | 0.0
2: C4-C5-C6-C7 -124°; C5-C6-C7-O8 -97°; C6-C7-S9-C10 -158°; C7-S9-C10-C11 71°; S9-C10-C11-C12 -108° | 1.3
3: C4-C5-C6-C7 -106°; C5-C6-C7-O8 -80°; C6-C7-S9-C10 -175°; C7-S9-C10-C11 -179°; S9-C10-C11-C12 -101° | 5.7
4: C4-C5-C6-C7 -100°; C5-C6-C7-O8 7°; C6-C7-S9-C10 -176°; C7-S9-C10-C11 83°; S9-C10-C11-C12 -92° | 5.8
5: C4-C5-C6-C7 70°; C5-C6-C7-O8 -85°; C6-C7-S9-C10 -174°; C7-S9-C10-C11 -179°; S9-C10-C11-C12 -90° | 6.0

**Cc1ccc(CSC(=O)CC#N)cc1**

1: C4-C5-C6-S7 -81°; C5-C6-S7-C8 -85°; C6-S7-C8-O9 -5°; S7-C8-C10-C11 -97° | 0.0
2: C4-C5-C6-S7 -75°; C5-C6-S7-C8 -81°; C6-S7-C8-O9 -6°; S7-C8-C10-C11 -92° | 0.3
3: C4-C5-C6-S7 -89°; C5-C6-S7-C8 -180°; C6-S7-C8-O9 0°; S7-C8-C10-C11 -180° | 2.3
4: C4-C5-C6-S7 -94°; C5-C6-S7-C8 -176°; C6-S7-C8-O9 -3°; S7-C8-C10-C11 -95° | 2.4
5: C4-C5-C6-S7 -87°; C5-C6-S7-C8 175°; C6-S7-C8-O9 3°; S7-C8-C10-C11 101° | 2.4

**Cc1ccc(CSC(=O)CC=O)cc1**

1: C4-C5-C6-S7 -97°; C5-C6-S7-C8 87°; C6-S7-C8-O9 4°; S7-C8-C10-C11 -127°; C8-C10-C11-O12 142° | 0.0
2: C4-C5-C6-S7 -84°; C5-C6-S7-C8 178°; C6-S7-C8-O9 1°; S7-C8-C10-C11 -121°; C8-C10-C11-O12 135° | 2.9
3: C4-C5-C6-S7 -94°; C5-C6-S7-C8 -177°; C6-S7-C8-O9 -1°; S7-C8-C10-C11 126°; C8-C10-C11-O12 -140° | 2.9
4: C4-C5-C6-S7 -98°; C5-C6-S7-C8 84°; C6-S7-C8-O9 7°; S7-C8-C10-C11 -157°; C8-C10-C11-O12 -134° | 3.4
5: C4-C5-C6-S7 -88°; C5-C6-S7-C8 -174°; C6-S7-C8-O9 -3°; S7-C8-C10-C11 -85°; C8-C10-C11-O12 -131° | 7.6